A relaxed molecule: calculated positions (Å); atoms in no particular order

atom x y z
C1 1.888 1.085 2.299
H2 -0.716 -2.511 0.419
C3 1.070 0.961 1.245
H4 0.562 -1.133 1.562
C5 -0.461 -0.434 -0.112
H6 -2.013 -0.015 -2.453
C7 -1.108 -1.747 -0.274
H8 2.070 0.252 2.966
O9 -0.786 0.620 -0.891
H10 -0.280 -0.327 -2.674
H11 2.389 2.016 2.516
C12 -1.016 0.374 -2.283
H13 0.889 1.801 0.588
H14 -0.891 1.337 -2.770
C15 0.395 -0.275 0.924
O16 -1.990 -2.005 -1.062

SMILES: C=C/C=C(/C=O)OC